Geometry (computed, gas phase, Å, at the energy minimum):

**O=C(O[C@]12CC[C@@]1(C(F)F)S2)[C@H]1C[C@H]2C[C@@H]3CCCC[C@H]3[C@@H]2O1, C17H22F2O3S**

45
C17H22F2O3S
O 0.5420 1.1798 1.8779
C 1.3633 0.9351 1.0446
O 2.6911 0.7678 1.3259
C 3.0049 0.8614 2.6729
C 3.0478 2.1647 3.4634
C 4.3764 1.6679 4.1167
C 4.2813 0.3923 3.2690
C 5.4012 -0.2905 2.5680
F 6.1659 0.6403 1.9320
F 6.2091 -0.9152 3.4606
S 2.8232 -0.5797 3.7437
C 1.1274 0.6956 -0.4281
C 1.0858 -0.8543 -0.6956
C -0.1869 -0.9378 -1.5172
C -1.1704 -2.1011 -1.6579
C -2.5526 -1.3743 -1.6423
C -3.6017 -1.7499 -2.6716
C -4.8702 -0.9329 -2.4050
C -4.6055 0.5736 -2.3354
C -3.4941 0.9335 -1.3447
C -2.2552 0.1439 -1.7138
C -1.0095 0.1546 -0.8680
O -0.1160 1.2557 -0.8293
H 2.1962 2.3469 4.1093
H 3.2128 3.0154 2.8048
H 4.3617 1.5036 5.1891
H 5.2319 2.2780 3.8357
H 5.0570 -1.0179 1.8354
H 1.9217 1.1800 -0.9935
H 1.9886 -1.1893 -1.1990
H 0.9869 -1.4023 0.2431
H 0.0429 -0.5607 -2.5182
H -1.0995 -2.8089 -0.8317
H -1.0136 -2.6571 -2.5819
H -2.9982 -1.5463 -0.6557
H -3.8286 -2.8174 -2.6295
H -3.2205 -1.5399 -3.6760
H -5.6193 -1.1387 -3.1711
H -5.2966 -1.2615 -1.4526
H -5.5276 1.0953 -2.0760
H -4.3124 0.9296 -3.3278
H -3.2980 2.0060 -1.3660
H -3.8005 0.6786 -0.3255
H -1.9692 0.4011 -2.7412
H -1.2731 -0.1252 0.1627

Rotational constants (GHz): 0.698, 0.090, 0.087

**O=C(O[C@]12CCC[C@H]1[C@H](Cl)CCO2)[C@H]1CNC[C@H]2CCCCC[C@@H]21, C19H30ClNO3**

54
C19H30ClNO3
O -0.4635 0.7295 -1.8330
C 0.1008 0.2572 -0.8826
O 0.8616 -0.8653 -0.9177
C 1.0980 -1.5175 -2.1898
C -0.1802 -2.0567 -2.8381
C -0.1762 -3.5542 -2.5329
C 1.3056 -3.9141 -2.5964
C 1.9675 -2.7586 -1.8511
C 3.4178 -2.4845 -2.1956
Cl 4.4779 -3.6993 -1.4119
C 3.7833 -1.0829 -1.7539
C 2.9584 -0.0927 -2.5810
O 1.7411 -0.6576 -3.0720
C 0.1255 0.8653 0.4980
C 1.2646 1.9073 0.5052
N 1.3641 2.6748 1.7320
C 0.0834 3.2622 2.1033
C -1.0572 2.2488 2.1934
C -2.3553 2.8969 2.6825
C -3.1624 1.9839 3.6023
C -3.7737 0.7589 2.9309
C -2.8142 -0.1085 2.1149
C -2.3864 0.5379 0.7944
C -1.2081 1.5290 0.8503
H -1.0625 -1.5278 -2.4942
H -0.0864 -1.8863 -3.9101
H -0.7895 -4.1227 -3.2289
H -0.5573 -3.7377 -1.5260
H 1.6401 -3.9180 -3.6374
H 1.5483 -4.8812 -2.1616
H 1.8934 -2.9229 -0.7750
H 3.5853 -2.6033 -3.2649
H 4.8449 -0.8914 -1.8990
H 3.5646 -0.9864 -0.6902
H 2.7378 0.8075 -2.0038
H 3.4990 0.2023 -3.4772
H 0.3593 0.0781 1.2201
H 2.2215 1.4179 0.3190
H 1.0830 2.6063 -0.3164
H 1.6826 2.0724 2.4812
H 0.2045 3.7725 3.0598
H -0.1668 4.0251 1.3589
H -0.7516 1.5088 2.9442
H -2.1084 3.8071 3.2358
H -2.9635 3.2129 1.8294
H -2.5057 1.6571 4.4143
H -3.9654 2.5579 4.0694
H -4.2430 0.1455 3.7029
H -4.5790 1.0825 2.2642
H -1.9439 -0.3877 2.7159
H -3.3289 -1.0420 1.8804
H -3.2583 1.0470 0.3777
H -2.1431 -0.2461 0.0746
H -1.3837 2.2929 0.0854

Rotational constants (GHz): 0.418, 0.113, 0.103

**O=C(O[C@]12CCC[C@H]1[C@H](Cl)CCO2)[C@@H]1CNC[C@H]2CCCCC[C@H]21, C19H30ClNO3**

54
C19H30ClNO3
O 0.9881 0.0988 1.7579
C 0.2595 0.1723 0.7967
O 0.2843 1.1740 -0.0973
C 1.2005 2.2780 0.0803
C 2.6801 1.8701 0.0920
C 3.3018 2.6195 1.2801
C 2.3173 3.7533 1.5782
C 0.9632 3.0671 1.3821
C -0.2277 4.0105 1.3508
Cl -1.7455 3.0893 1.6998
C -0.3745 4.7208 0.0169
C -0.2507 3.7253 -1.1155
O 1.0164 3.0714 -1.0521
C -0.7933 -0.8481 0.4452
C -1.8329 -0.8835 1.5695
N -2.8261 -1.9043 1.2730
C -2.2190 -3.2283 1.2299
C -1.2483 -3.2949 0.0523
C -2.0070 -3.1330 -1.2718
C -1.3937 -3.8449 -2.4750
C 0.1077 -3.6181 -2.6851
C 0.6371 -2.2622 -2.2146
C 0.9952 -2.2558 -0.7278
C -0.1522 -2.2375 0.2850
H 2.7915 0.7940 0.1822
H 3.1049 2.1879 -0.8579
H 3.3535 1.9564 2.1436
H 4.3068 2.9772 1.0672
H 2.4419 4.5659 0.8595
H 2.4265 4.1632 2.5813
H 0.8331 2.3519 2.1917
H -0.1548 4.7233 2.1688
H 0.4234 5.4612 -0.0717
H -1.3290 5.2433 -0.0269
H -0.2706 4.2202 -2.0827
H -1.0541 2.9879 -1.0799
H -1.2773 -0.5299 -0.4763
H -2.3286 0.0840 1.6493
H -1.2994 -1.0735 2.5124
H -3.5582 -1.8776 1.9686
H -3.0084 -3.9700 1.1045
H -1.6756 -3.4625 2.1589
H -0.7730 -4.2823 0.0695
H -3.0243 -3.5065 -1.1367
H -2.1272 -2.0745 -1.4984
H -1.5778 -4.9189 -2.3933
H -1.9342 -3.5127 -3.3643
H 0.3315 -3.7524 -3.7445
H 0.6728 -4.3933 -2.1610
H -0.0698 -1.4627 -2.4519
H 1.5482 -2.0322 -2.7697
H 1.6026 -3.1450 -0.5336
H 1.6477 -1.4036 -0.5189
H 0.2976 -2.4587 1.2595

Rotational constants (GHz): 0.392, 0.142, 0.127

**O=C(O[C@]12CCC[C@H]1[C@@H](Cl)CCO2)[C@H]1CNC[C@H]2CCCCC[C@@H]21, C19H30ClNO3**

54
C19H30ClNO3
O 0.7425 -0.8072 1.8995
C 1.0754 0.0272 1.0906
O 0.6964 1.3170 1.1204
C -0.2321 1.8094 2.1189
C 0.2306 1.6883 3.5556
C -1.0527 1.9873 4.3389
C -2.2203 1.5028 3.4415
C -1.5944 1.0958 2.0941
C -2.3766 1.4556 0.8440
Cl -4.0331 0.7672 0.9220
C -2.4296 2.9518 0.6199
C -1.0064 3.4811 0.6242
O -0.3489 3.1708 1.8497
C 1.9417 -0.2793 -0.1036
C 3.1154 -1.1919 0.3223
N 2.8077 -2.6069 0.2238
C 2.5188 -2.9943 -1.1583
C 1.9655 -1.8543 -2.0302
C 1.3171 -2.4185 -3.2979
C -0.1541 -2.8231 -3.1728
C -1.1174 -1.6633 -3.4265
C -1.1675 -0.5901 -2.3433
C 0.1816 -0.0002 -1.9359
C 1.0572 -0.9876 -1.1609
H 0.5707 0.6709 3.7295
H 1.0414 2.3854 3.7564
H -1.0536 1.4943 5.3083
H -1.1370 3.0577 4.5123
H -2.9591 2.2912 3.3096
H -2.7419 0.6537 3.8759
H -1.4022 0.0254 2.0969
H -1.9190 0.9755 -0.0207
H -3.0060 3.4323 1.4103
H -2.9115 3.1743 -0.3321
H -0.9889 4.5654 0.5543
H -0.4355 3.0706 -0.2127
H 2.3186 0.6561 -0.5215
H 3.9751 -0.9862 -0.3172
H 3.4143 -0.9650 1.3446
H 2.0108 -2.7979 0.8161
H 3.4281 -3.3849 -1.6240
H 1.7950 -3.8125 -1.1378
H 2.8054 -1.2265 -2.3485
H 1.3996 -1.6929 -4.1107
H 1.9103 -3.2823 -3.6104
H -0.3508 -3.2730 -2.1952
H -0.3635 -3.5999 -3.9099
H -0.8396 -1.1975 -4.3769
H -2.1267 -2.0574 -3.5610
H -1.8226 0.2137 -2.6883
H -1.6414 -1.0078 -1.4485
H -0.0004 0.8763 -1.3096
H 0.7232 0.3652 -2.8145
H 0.3905 -1.6617 -0.6105

Rotational constants (GHz): 0.346, 0.158, 0.128